Electron affinities of radicals (computed, isolated molecules, 298.15 K, from a machine-learned potential, ±0.5 kcal/mol)

| radical | anion | electron affinity (kcal/mol) |
| --- | --- | --- |
| [NH]Cc1cc(F)[nH]n1 | [NH-]Cc1cc(F)[nH]n1 | 22.1 |
| [NH]Cc1cc(S)n[nH]1 | [NH-]Cc1cc(S)n[nH]1 | 37.0 |
| [NH]c1cc(Br)n[nH]1 | [NH-]c1cc(Br)n[nH]1 | 46.8 |
| Cc1cc([S])n[nH]1 | Cc1cc([S-])n[nH]1 | 47.9 |
| NCc1cc([S])n[nH]1 | NCc1cc([S-])n[nH]1 | 48.5 |
| NC1=CC(Br)=N[N]1 | Nc1cc(Br)n[n-]1 | 60.8 |
| CC1=CC(S)=N[N]1 | Cc1cc(S)n[n-]1 | 62.3 |
| N#Cc1cc([S])n[nH]1 | N#Cc1cc([S-])n[nH]1 | 63.7 |
| NCC1=CC(S)=N[N]1 | NCc1cc(S)n[n-]1 | 66.5 |
| NCC1=N[N]C(F)=C1 | NCc1cc(F)[n-]n1 | 71.4 |
| FC1=N[N]C(Cl)=C1 | Fc1cc(Cl)[n-]n1 | 78.7 |
| FC1=CC(Br)=N[N]1 | Fc1cc(Br)n[n-]1 | 80.0 |
| N#CC1=CC(S)=N[N]1 | N#Cc1cc(S)n[n-]1 | 83.6 |
| N#CC1=N[N]C(F)=C1 | N#Cc1cc(F)[n-]n1 | 91.6 |